**Proton affinities (calculated, gas phase, 298.15 K, from a machine-learned potential, ±0.02 eV)**

CC1CCN(C(N)=O)C1

ion formed: atom | proton affinity (eV)
CC1CCN(C(N)=[OH+])C1: O | 9.658

CC1CCN(C)C1

CC1CC[NH+](C)C1: N | 10.024

CC1CCN(C2CC2)C1

CC1CC[NH+](C2CC2)C1: N | 10.026

CC1CCN(C=O)C1

CC1CCN(C=[OH+])C1: O | 9.432